Enthalpies of isomers, computed (isolated molecules, 298.15 K):

C8H12 (±0.18 kcal/mol)

{"isomer": "C#C/C=C/CC(C)C", "enthalpy_above_the_lowest_of_these_kcal_per_mol": 0.4}
{"isomer": "C#C/C=C\\CC(C)C", "enthalpy_above_the_lowest_of_these_kcal_per_mol": 0.0}

C12H17ClFNO3S (±0.3 kcal/mol)

{"isomer": "NS(=O)(=O)[C@](Cl)(Cc1ccco1)[C@@H]1CCCC[C@H]1F", "enthalpy_above_the_lowest_of_these_kcal_per_mol": 7.0}
{"isomer": "NS(=O)(=O)[C@](Cl)(Cc1ccco1)[C@H]1CCCC[C@H]1F", "enthalpy_above_the_lowest_of_these_kcal_per_mol": 0.1}
{"isomer": "NS(=O)(=O)[C@](Cl)(Cc1ccco1)[C@@H]1CCCC[C@@H]1F", "enthalpy_above_the_lowest_of_these_kcal_per_mol": 0.0}
{"isomer": "NS(=O)(=O)[C@](Cl)(Cc1ccco1)[C@H]1CCCC[C@@H]1F", "enthalpy_above_the_lowest_of_these_kcal_per_mol": 2.8}

C5H6F3NO3 (±0.5 kcal/mol)

{"isomer": "O=C(CC(F)(F)F)O/N=C/CO", "enthalpy_above_the_lowest_of_these_kcal_per_mol": 68.7}
{"isomer": "O=[N+]([O-])OC/C=C/CC(F)(F)F", "enthalpy_above_the_lowest_of_these_kcal_per_mol": 129.0}
{"isomer": "NC(=O)C[C@H](C(=O)O)C(F)(F)F", "enthalpy_above_the_lowest_of_these_kcal_per_mol": 0.0}

C11H12F3N (±0.2 kcal/mol)

{"isomer": "CN(C)/C=C/c1ccc(C(F)(F)F)cc1", "enthalpy_above_the_lowest_of_these_kcal_per_mol": 0.0}
{"isomer": "CN(C)/C=C\\c1ccc(C(F)(F)F)cc1", "enthalpy_above_the_lowest_of_these_kcal_per_mol": 4.5}